## Calculated bond dissociation enthalpies of C#CCCC(=N)OCN (isolated molecules, 298.15 K, machine-learned potential, ±0.5 kcal/mol)

bond  radicals formed                           bond dissociation enthalpy (kcal/mol)
C-C   [C]#C + [CH2]CC(=N)OCN                    122.3
C-C   C#C[CH2] + [CH2]C(=N)OCN                  68.5
C-C   C#CC[CH2] + N=[C]OCN                      89.9
C-O   C#CCC[C]=N + NC[O]                        94.4
C-O   C#CCCC(=N)[O] + [CH2]N                    75.8
C-N   C#CCCC(=N)O[CH2] + [NH2] (amino radical)  88.4
C-H   [C]#CCCC(=N)OCN + [H] (hydrogen atom)     129.3
C-H   C#C[CH]CC(=N)OCN + [H] (hydrogen atom)    85.7
C-H   C#CC[CH]C(=N)OCN + [H] (hydrogen atom)    91.0
N-H   C#CCCC(=[N])OCN + [H] (hydrogen atom)     94.3
C-H   C#CCCC(=N)O[CH]N + [H] (hydrogen atom)    95.1
N-H   C#CCCC(=N)OC[NH] + [H] (hydrogen atom)    101.0